Enthalpies of isomers of C16H24N2OS2Si (calculated, gas phase, 298.15 K, from a machine-learned potential, ±1.3 kJ/mol):

isomer: enthalpy above the lowest of these (kJ/mol)
- C#C[C@]1(Sc2nc([Si](C)(C)C)no2)CCSCC[C@H]2CC[C@H]21: 25
- C#C[C@]1(Sc2nc([Si](C)(C)C)no2)CCSCC[C@@H]2CC[C@@H]21: 21
- C#C[C@]1(Sc2nc([Si](C)(C)C)no2)CCSCC[C@@H]2CC[C@H]21: 10
- C#C[C@]1(Sc2nc([Si](C)(C)C)no2)CCSCC[C@H]2CC[C@@H]21: 0